Computed bonds broken and formed (isolated molecules, 298.15 K, bond dissociation enthalpies in kcal/mol, ±0.5 kcal/mol)

CC(C)(C)c1ccno1 + F -> Fc1ccno1 + CC(C)C: ΔH 19.7 kcal/mol
  broken: C-C in CC(C)(C)c1ccno1 109.3, F-H in F 136.3
  formed: C-F in Fc1ccno1 129.1, C-H in CC(C)C 96.8